Computed conformers (isolated molecules, atoms numbered as in the SMILES, hydrogens last, from a machine-learned potential, ±0.1 kcal/mol)

**CC(=O)N[C@@H]1CCC(=O)[C@@H](S)C1**

conformer	shape	ΔE (kcal/mol)
1	C1-C2-N4-C5 -177°; C2-N4-C5-C6 -161°; C8-C10-S11-H23 -60°	0.00
2	C1-C2-N4-C5 -174°; C2-N4-C5-C6 -77°; C8-C10-S11-H23 -2°	0.37
3	C1-C2-N4-C5 174°; C2-N4-C5-C6 -160°; C8-C10-S11-H23 0°	0.73
4	C1-C2-N4-C5 -178°; C2-N4-C5-C6 -159°; C8-C10-S11-H23 127°	0.79
5	C1-C2-N4-C5 -173°; C2-N4-C5-C6 -77°; C8-C10-S11-H23 -180°	1.56

**CC(=O)N[C@@H]1CCC(=O)[C@H](S)C1**

conformer	shape	ΔE (kcal/mol)
1	C1-C2-N4-C5 177°; C2-N4-C5-C6 -77°; C8-C10-S11-H23 -2°	0.00
2	C1-C2-N4-C5 175°; C2-N4-C5-C6 -80°; C8-C10-S11-H23 48°	0.16
3	C1-C2-N4-C5 -175°; C2-N4-C5-C6 -159°; C8-C10-S11-H23 180°	0.98
4	C1-C2-N4-C5 177°; C2-N4-C5-C6 -78°; C8-C10-S11-H23 178°	1.06
5	C1-C2-N4-C5 178°; C2-N4-C5-C6 -78°; C8-C10-S11-H23 172°	1.52

**CC(=O)N[C@@H]1CCC(=O)[C@@H]([N+](=O)[O-])C1**

conformer	shape	ΔE (kcal/mol)
1	C1-C2-N4-C5 -179°; C2-N4-C5-C6 -160°; C8-C10-N11-O12 -2°	0.00
2	C1-C2-N4-C5 -179°; C2-N4-C5-C6 62°; C8-C10-N11-O12 -132°	0.31
3	C1-C2-N4-C5 -179°; C2-N4-C5-C6 69°; C8-C10-N11-O12 -91°	1.43
4	C1-C2-N4-C5 -179°; C2-N4-C5-C6 58°; C8-C10-N11-O12 48°	1.64

**CC(=O)N[C@@H]1CCC(=O)[C@H]([N+](=O)[O-])C1**

conformer	shape	ΔE (kcal/mol)
1	C1-C2-N4-C5 178°; C2-N4-C5-C6 -78°; C8-C10-N11-O12 89°	0.00
2	C1-C2-N4-C5 -176°; C2-N4-C5-C6 -158°; C8-C10-N11-O12 -89°	0.07
3	C1-C2-N4-C5 -179°; C2-N4-C5-C6 62°; C8-C10-N11-O12 89°	2.14
4	C1-C2-N4-C5 12°; C2-N4-C5-C6 -150°; C8-C10-N11-O12 91°	4.03
5	C1-C2-N4-C5 -178°; C2-N4-C5-C6 -161°; C8-C10-N11-O12 130°	4.26